## Computed proton affinities (isolated molecules, 298.15 K, ±0.5 kcal/mol)

### CS(=O)(=O)c1ccnc(C2CO2)n1

| ion formed | atom | proton affinity (kcal/mol) |
| --- | --- | --- |
| CS(=O)(=O)c1ccnc(C2CO2)[nH+]1 | N | 211.6 |
| CS(=O)(=O)c1cc[nH+]c(C2CO2)n1 | N | 211.4 |
| CS(=O)(=O)c1ccnc(C2C[OH+]2)n1 | O | 195.1 |
| CS(=O)(=[OH+])c1ccnc(C2CO2)n1 | O | 194.5 |

### CS(=O)(=O)c1ccnc(CO)n1

| ion formed | atom | proton affinity (kcal/mol) |
| --- | --- | --- |
| CS(=O)(=O)c1cc[nH+]c(CO)n1 | N | 213.3 |
| CS(=O)(=O)c1ccnc(CO)[nH+]1 | N | 213.3 |
| CS(=O)(=[OH+])c1ccnc(CO)n1 | O | 195.4 |

### CS(=O)(=O)c1ccnc(Cl)n1

| ion formed | atom | proton affinity (kcal/mol) |
| --- | --- | --- |
| CS(=O)(=O)c1ccnc(Cl)[nH+]1 | N | 202.2 |
| CS(=O)(=O)c1cc[nH+]c(Cl)n1 | N | 201.5 |
| CS(=O)(=[OH+])c1ccnc(Cl)n1 | O | 190.1 |